Enthalpies of isomers, calculated (gas phase, 298.15 K)

C15H12FNO (±0.03 eV):

{"isomer": "O=C(N/C=C\\c1cccc(F)c1)c1ccccc1", "delta_h_relative_to_the_lowest_isomer_listed_ev": 0.000}
{"isomer": "Fc1c[nH]c(COc2ccc3ccccc3c2)c1", "delta_h_relative_to_the_lowest_isomer_listed_ev": 0.616}
{"isomer": "O=C1N[C@@H](c2ccccc2)[C@H]1c1ccc(F)cc1", "delta_h_relative_to_the_lowest_isomer_listed_ev": 0.263}

C6H9NO3 (±0.009 eV):

{"isomer": "N#CC[C@@H](O)[C@@H](O)[C@H]1CO1", "delta_h_relative_to_the_lowest_isomer_listed_ev": 0.022}
{"isomer": "N#CC[C@@H](O)[C@H](O)[C@@H]1CO1", "delta_h_relative_to_the_lowest_isomer_listed_ev": 0.000}
{"isomer": "N#CC[C@@H](O)[C@H](O)[C@H]1CO1", "delta_h_relative_to_the_lowest_isomer_listed_ev": 0.016}
{"isomer": "N#CC[C@@H](O)[C@@H](O)[C@@H]1CO1", "delta_h_relative_to_the_lowest_isomer_listed_ev": 0.040}

C15H16O (±0.03 eV):

{"isomer": "c1ccc(CCOCc2ccccc2)cc1", "delta_h_relative_to_the_lowest_isomer_listed_ev": 0.228}
{"isomer": "C=C/C=C(\\Cc1ccccc1)C(=O)C1CC1", "delta_h_relative_to_the_lowest_isomer_listed_ev": 1.563}
{"isomer": "COc1cccc(Cc2ccc(C)cc2)c1", "delta_h_relative_to_the_lowest_isomer_listed_ev": 0.059}
{"isomer": "Cc1ccc([C@@H]2CC[C@H]2c2ccco2)cc1", "delta_h_relative_to_the_lowest_isomer_listed_ev": 0.980}
{"isomer": "CCOc1cccc(Cc2ccccc2)c1", "delta_h_relative_to_the_lowest_isomer_listed_ev": 0.024}
{"isomer": "CC(=O)/C=C/C=C/C=C/c1ccc(C)cc1", "delta_h_relative_to_the_lowest_isomer_listed_ev": 0.828}
{"isomer": "C#C[C@@H]1CCC(=O)[C@@H](Cc2ccccc2)C1", "delta_h_relative_to_the_lowest_isomer_listed_ev": 1.275}
{"isomer": "CC[C@@H](Oc1ccccc1)c1ccccc1", "delta_h_relative_to_the_lowest_isomer_listed_ev": 0.000}

C7H10BFO2Si (±0.02 eV):

{"isomer": "OB(O)C[SiH2]c1ccc(F)cc1", "delta_h_relative_to_the_lowest_isomer_listed_ev": 0.000}
{"isomer": "OB(O)[SiH2]Cc1ccc(F)cc1", "delta_h_relative_to_the_lowest_isomer_listed_ev": 0.750}

C6H13OPS (±0.018 eV):

{"isomer": "CS[C@@H](O)/C=C/P(C)C", "delta_h_relative_to_the_lowest_isomer_listed_ev": 0.666}
{"isomer": "CSCC(=O)CP(C)C", "delta_h_relative_to_the_lowest_isomer_listed_ev": 0.007}
{"isomer": "CC(=O)CSCP(C)C", "delta_h_relative_to_the_lowest_isomer_listed_ev": 0.000}
{"isomer": "CP(C)/C=C\\C[S@@](C)=O", "delta_h_relative_to_the_lowest_isomer_listed_ev": 1.225}
{"isomer": "CCOC(=S)CP(C)C", "delta_h_relative_to_the_lowest_isomer_listed_ev": 0.176}

C17H30N2O (±0.013 eV):

{"isomer": "NN[C@@]1(CC(=O)C2CCC2)CC[C@H]2CCCC[C@H]2CC1", "delta_h_relative_to_the_lowest_isomer_listed_ev": 0.166}
{"isomer": "NN[C@]1(CC(=O)C2CCC2)CC[C@H]2CCCC[C@H]2CC1", "delta_h_relative_to_the_lowest_isomer_listed_ev": 0.074}
{"isomer": "NNC1(CC(=O)C2CCC2)CC[C@@H]2CCCC[C@H]2CC1", "delta_h_relative_to_the_lowest_isomer_listed_ev": 0.000}

C15H24N2O2S (±0.013 eV):

{"isomer": "O=C(N[C@@H]1C[C@@H]2CCCC[C@@H]2O1)[C@H]1S[C@@H]2CNCC[C@@H]12", "delta_h_relative_to_the_lowest_isomer_listed_ev": 0.222}
{"isomer": "O=C(N[C@@H]1C[C@@H]2CCCC[C@H]2O1)[C@@H]1S[C@@H]2CNCC[C@H]21", "delta_h_relative_to_the_lowest_isomer_listed_ev": 0.289}
{"isomer": "O=C(N[C@@H]1C[C@@H]2CCCC[C@@H]2O1)[C@H]1S[C@H]2CNCC[C@H]21", "delta_h_relative_to_the_lowest_isomer_listed_ev": 0.000}
{"isomer": "O=C(N[C@@H]1C[C@H]2CCCC[C@@H]2O1)[C@@H]1S[C@@H]2CNCC[C@@H]21", "delta_h_relative_to_the_lowest_isomer_listed_ev": 0.038}

C6H12FP (±0.008 eV):

{"isomer": "CP(C)/C=C\\CCF", "delta_h_relative_to_the_lowest_isomer_listed_ev": 0.026}
{"isomer": "CP(C)/C=C/CCF", "delta_h_relative_to_the_lowest_isomer_listed_ev": 0.000}